Calculated geometry (gas phase, Å, at the energy minimum)

38
C10H21BN2O4
H -0.7142 -1.7071 1.0754
O -2.4050 4.9259 -0.8381
C 1.1876 -0.7507 1.3430
C -2.1264 2.3463 -1.0366
C 2.1198 0.3379 0.8664
C 3.0498 -3.1803 0.5968
H -1.0490 2.5446 -1.0021
H 4.9615 -3.8017 0.5632
H -0.8554 0.1288 -2.5188
C -1.8767 0.2009 -2.1467
H 3.9123 -4.0438 3.1012
H 4.3194 -2.5375 2.5884
H -2.0135 2.1073 -3.2304
O 3.3261 -1.7809 0.6087
H -3.5249 1.1262 0.0569
H -3.5207 1.5787 -2.4903
H -2.0593 1.4452 0.9826
H -4.7115 4.4413 -0.5985
H -2.4685 -0.5600 -2.6522
C -2.4380 1.6156 -2.3560
H -0.7975 -0.0846 1.7774
O -4.3031 3.5778 -0.6894
N 4.5019 -3.5280 2.4628
H 1.8385 -1.1614 -0.7390
H 1.7024 1.1186 0.2494
H -1.4549 4.9159 -0.9499
C -1.8276 -0.0219 -0.6265
C -2.4415 1.2432 -0.0175
H 2.1524 -3.3686 1.1936
H -2.3638 -0.9252 -0.3192
H 1.4246 -1.1705 2.3124
H 2.9250 0.6224 1.5264
N 4.1403 -3.9171 1.1399
O -0.4570 -0.1672 -0.2636
H 2.8795 -3.5150 -0.4303
B -2.9524 3.6713 -0.8441
C -0.2810 -0.6991 1.0311
C 2.2011 -1.0273 0.2738
SMILES: NNCO[C@@H]1C[C@H]1CO[C@@H]1CC[C@@H](B(O)O)C1

27
C6H15N3O3
H -0.9024 -0.8780 -2.3189
H -0.0192 1.7530 1.5938
H 0.6703 -0.3705 -1.6418
H 1.5590 -2.3959 1.1189
H 0.6201 2.1003 -4.1913
H 0.8381 1.9304 -0.6995
C -0.4231 -0.3034 -1.5297
O -0.7987 -0.8823 -0.3042
H 0.9304 -0.3088 0.6230
H -1.6271 1.2884 1.0025
O 0.5864 1.6961 -3.3223
H 1.4856 -0.8798 3.1442
C -0.5585 1.2403 0.7975
C -0.2333 -2.2125 2.0527
H -1.2143 2.6310 -2.8798
N -0.8779 1.0706 -1.5982
C -0.2483 1.8700 -0.5529
C -0.1588 -0.2168 0.7724
H -0.6603 -2.5077 3.0076
H 1.9682 -2.2835 3.8270
N 1.9441 -1.7663 2.9588
H -1.3507 1.0006 -3.5904
H -0.6469 2.8829 -0.6042
H -0.7118 -2.7512 1.2378
N 1.1610 -2.5209 2.0379
C -0.7820 1.6284 -2.9003
O -0.5500 -0.8147 1.9595
SMILES: NNCO[C@@H]1CCN(CO)CO1